# Conformers (calculated, gas phase, atoms numbered as in the SMILES, hydrogens last, ±0.4 kJ/mol)

## COC/C(O)=C\C(=O)CC#N

conformer	shape	ΔE (kJ/mol)
1	C1-O2-C3-C4 -179°; O2-C3-C4-O5 1°; C3-C4-O5-H17 0°; C4-C6-C7-O8 -1°; C6-C7-C9-C10 23°; hydrogen bond O5-H···O2 1.84 Å	0.00
2	C1-O2-C3-C4 -179°; O2-C3-C4-O5 2°; C3-C4-O5-H17 -1°; C4-C6-C7-O8 -1°; C6-C7-C9-C10 -180°; hydrogen bond O5-H···O2 1.85 Å	2.75
3	C1-O2-C3-C4 -88°; O2-C3-C4-O5 -16°; C3-C4-O5-H17 3°; C4-C6-C7-O8 8°; C6-C7-C9-C10 39°; hydrogen bond O5-H···O2 1.90 Å	3.88

## COC/C(O)=C/C(=O)CC(=O)O

conformer	shape	ΔE (kJ/mol)
1	C1-O2-C3-C4 -179°; O2-C3-C4-O5 -180°; C3-C4-O5-H18 -180°; C4-C6-C7-O8 0°; C6-C7-C9-C10 178°; hydrogen bond O5-H···O8 1.69 Å; hydrogen bond O12-H···O8 1.71 Å	0.00
2	C1-O2-C3-C4 179°; O2-C3-C4-O5 -180°; C3-C4-O5-H18 180°; C4-C6-C7-O8 0°; C6-C7-C9-C10 -178°; hydrogen bond O5-H···O8 1.67 Å	3.05
3	C1-O2-C3-C4 79°; O2-C3-C4-O5 -168°; C3-C4-O5-H18 -180°; C4-C6-C7-O8 -3°; C6-C7-C9-C10 -65°; hydrogen bond O5-H···O8 1.67 Å	3.14
4	C1-O2-C3-C4 179°; O2-C3-C4-O5 178°; C3-C4-O5-H18 179°; C4-C6-C7-O8 0°; C6-C7-C9-C10 -75°; hydrogen bond O5-H···O8 1.66 Å	4.61

## COC/C(O)=C\C(=O)CC(=O)O

conformer	shape	ΔE (kJ/mol)
1	C1-O2-C3-C4 -179°; O2-C3-C4-O5 0°; C3-C4-O5-H18 0°; C4-C6-C7-O8 0°; C6-C7-C9-C10 -179°; hydrogen bond O5-H···O2 1.84 Å; hydrogen bond O12-H···O8 1.69 Å	0.00
2	C1-O2-C3-C4 -91°; O2-C3-C4-O5 -12°; C3-C4-O5-H18 1°; C4-C6-C7-O8 4°; C6-C7-C9-C10 177°; hydrogen bond O5-H···O2 1.88 Å; hydrogen bond O12-H···O8 1.69 Å	4.42
3	C1-O2-C3-C4 -180°; O2-C3-C4-O5 -1°; C3-C4-O5-H18 0°; C4-C6-C7-O8 1°; C6-C7-C9-C10 -178°; hydrogen bond O5-H···O2 1.85 Å	7.48
4	C1-O2-C3-C4 178°; O2-C3-C4-O5 0°; C3-C4-O5-H18 0°; C4-C6-C7-O8 -2°; C6-C7-C9-C10 -73°; hydrogen bond O5-H···O2 1.85 Å	9.77

## COC/C(O)=C/C(=O)CC(F)(F)F

conformer	shape	ΔE (kJ/mol)
1	C1-O2-C3-C4 -180°; O2-C3-C4-O5 178°; C3-C4-O5-H19 179°; C4-C6-C7-O8 -1°; C6-C7-C9-C10 -74°; hydrogen bond O5-H···O8 1.66 Å	0.00
2	C1-O2-C3-C4 82°; O2-C3-C4-O5 -171°; C3-C4-O5-H19 -178°; C4-C6-C7-O8 -2°; C6-C7-C9-C10 -77°; hydrogen bond O5-H···O8 1.66 Å	0.02
3	C1-O2-C3-C4 82°; O2-C3-C4-O5 -168°; C3-C4-O5-H19 -178°; C4-C6-C7-O8 1°; C6-C7-C9-C10 74°; hydrogen bond O5-H···O8 1.66 Å	1.78
4	C1-O2-C3-C4 81°; O2-C3-C4-O5 -167°; C3-C4-O5-H19 -178°; C4-C6-C7-O8 0°; C6-C7-C9-C10 -168°; hydrogen bond O5-H···O8 1.67 Å	4.47

## COC/C(O)=C\C(=O)CC(F)(F)F

conformer	shape	ΔE (kJ/mol)
1	C1-O2-C3-C4 -178°; O2-C3-C4-O5 0°; C3-C4-O5-H19 0°; C4-C6-C7-O8 2°; C6-C7-C9-C10 76°; hydrogen bond O5-H···O2 1.85 Å	0.00
2	C1-O2-C3-C4 88°; O2-C3-C4-O5 16°; C3-C4-O5-H19 -2°; C4-C6-C7-O8 -9°; C6-C7-C9-C10 -73°; hydrogen bond O5-H···O2 1.90 Å	3.23
3	C1-O2-C3-C4 89°; O2-C3-C4-O5 13°; C3-C4-O5-H19 -1°; C4-C6-C7-O8 -4°; C6-C7-C9-C10 77°; hydrogen bond O5-H···O2 1.89 Å	4.45
4	C1-O2-C3-C4 -89°; O2-C3-C4-O5 -14°; C3-C4-O5-H19 1°; C4-C6-C7-O8 6°; C6-C7-C9-C10 180°; hydrogen bond O5-H···O2 1.90 Å	6.01

## COC/C(O)=C/C(=O)CC1CC1

conformer	shape	ΔE (kJ/mol)
1	C1-O2-C3-C4 -180°; O2-C3-C4-O5 -179°; C3-C4-O5-H18 -180°; C4-C6-C7-O8 0°; C6-C7-C9-C10 -75°; hydrogen bond O5-H···O8 1.64 Å	0.00
2	C1-O2-C3-C4 -82°; O2-C3-C4-O5 169°; C3-C4-O5-H18 178°; C4-C6-C7-O8 -1°; C6-C7-C9-C10 -76°; hydrogen bond O5-H···O8 1.65 Å	0.25
3	C1-O2-C3-C4 -80°; O2-C3-C4-O5 168°; C3-C4-O5-H18 179°; C4-C6-C7-O8 0°; C6-C7-C9-C10 71°; hydrogen bond O5-H···O8 1.65 Å	0.27
4	C1-O2-C3-C4 179°; O2-C3-C4-O5 179°; C3-C4-O5-H18 -180°; C4-C6-C7-O8 0°; C6-C7-C9-C10 -46°; hydrogen bond O5-H···O8 1.64 Å	0.38
5	C1-O2-C3-C4 -81°; O2-C3-C4-O5 168°; C3-C4-O5-H18 179°; C4-C6-C7-O8 0°; C6-C7-C9-C10 -171°; hydrogen bond O5-H···O8 1.65 Å	0.54